## Enthalpies of isomers (calculated, gas phase, 298.15 K)

### C17H25BO4S2 (±0.015 eV)

isomer: ΔH relative to the lowest isomer listed (eV)
Cc1ccc(C(=O)O[C@@H]2CCC[C@@]3(B(O)O)CCSCC[C@@H]3C2)s1: 0.000
Cc1ccc(C(=O)O[C@@H]2CCC[C@]3(B(O)O)CCSCC[C@H]3C2)s1: 0.047
Cc1ccc(C(=O)O[C@@H]2CCC[C@]3(B(O)O)CCSCC[C@@H]3C2)s1: 0.172
Cc1ccc(C(=O)O[C@@H]2CCC[C@@]3(B(O)O)CCSCC[C@H]3C2)s1: 0.131

### C11H8N6O3S (±0.04 eV)

O=C(Oc1cnn(CC(=O)c2cc[nH]n2)n1)c1cnsc1: 0.000
CSc1cncnc1C(=O)n1cc([N+](=O)[O-])cc1NC#N: 2.219

### C11H20N2O (±0.03 eV)

C1C[C@@]23CCNC[C@@H]2CC[C@@H]3OCN1: 0.336
O=C([C@@H]1CCCNC1)[C@H]1CCCCN1: 0.000
C#CNC[C@@]1(C)CCC[C@@H](NO)[C@@H]1C: 3.152
NC[C@@]12CCCC[C@@H]1CC[C@@H]2/C=N/O: 1.104